Distorted molecules, calculated forces (eV/Å, ±0.009) and positions (Å). Atoms in the order of the SMILES, hydrogens last

C/N=C(\CSC)CC(=O)O

Energy above the relaxed shape: 5.31 eV

{"atoms": ["C", "N", "C", "C", "S", "C", "C", "C", "O", "O", "H", "H", "H", "H", "H", "H", "H", "H", "H", "H", "H"],
 "forces": [[2.23, 1.19, -1.13], [1.85, -2.89, -2.57], [-4.33, -1.35, 2.66], [-0.2, 8.58, -4.23], [0.9, 0.11, -2.02], [-6.0, -0.82, 2.83], [21.73, 1.24, 7.2], [-1.24, 0.2, 6.66], [0.14, 3.76, -4.25], [0.56, -1.19, 1.62], [0.03, 0.07, -0.61], [-1.76, 0.18, -0.3], [-0.32, 0.27, 2.13], [-0.49, -6.8, 4.57], [0.88, 0.66, 0.9], [0.35, 0.19, 0.5], [0.04, -1.12, -0.55], [5.05, 1.26, -1.67], [-17.27, -4.8, -11.78], [-1.65, -0.11, 0.95], [-0.53, 1.37, -0.89]],
 "positions": [[-0.63, -1.22, 1.77], [-0.84, 0.07, 0.99], [-0.48, 0.05, -0.3], [-0.05, -1.25, -1.05], [1.61, -0.86, -1.62], [2.6, -0.65, -0.17], [-1.09, 1.22, -1.1], [-1.13, 2.51, -0.57], [-1.22, 3.56, -1.02], [-1.29, 2.51, 0.78], [-1.35, -2.02, 1.62], [0.47, -1.56, 1.72], [-0.73, -0.88, 2.74], [-0.13, -2.07, -0.61], [-0.67, -1.39, -1.99], [2.56, -1.61, 0.33], [2.18, 0.17, 0.5], [3.52, -0.34, -0.27], [-1.74, 1.07, -1.58], [-0.22, 1.34, -1.91], [-1.12, 1.58, 1.2]]}

F[C@@H]1C=C[C@@H](C2CCC2)C=C1

Energy above the relaxed shape: 0.47 eV

{"atoms": ["F", "C", "C", "C", "C", "C", "C", "C", "C", "C", "C", "H", "H", "H", "H", "H", "H", "H", "H", "H", "H", "H", "H", "H"],
 "forces": [[0.1, 0.12, -0.51], [-1.81, -0.05, 3.29], [1.61, 1.49, -0.38], [-0.66, -1.36, -0.8], [0.5, -0.25, 1.9], [-1.19, 0.52, -1.48], [1.08, 0.08, 0.34], [1.53, -1.07, 0.65], [-1.43, -0.08, 1.77], [-0.19, -2.48, -0.77], [2.46, 3.17, -1.49], [-0.33, -0.35, -0.82], [0.19, 0.13, -0.1], [0.46, 0.23, -0.05], [-0.25, -0.24, -0.32], [0.57, 0.53, 0.4], [-0.2, -0.12, -0.21], [-0.43, -0.04, -0.03], [-0.97, 0.41, -1.17], [-0.1, 0.3, 0.17], [0.53, 0.0, -1.23], [0.08, 0.15, -0.15], [0.07, 0.06, 0.04], [-1.63, -1.16, 0.96]],
 "positions": [[0.31, -4.28, 0.36], [-0.13, -3.09, -0.3], [1.0, -2.33, -0.74], [1.27, -1.06, -0.38], [0.38, -0.24, 0.47], [-0.16, 0.97, -0.22], [-0.94, 2.04, 0.58], [-0.31, 3.12, -0.33], [0.81, 2.08, -0.72], [-0.73, -1.03, 1.1], [-0.96, -2.36, 0.78], [-0.79, -3.41, -1.06], [1.67, -2.87, -1.39], [2.11, -0.57, -0.82], [1.01, 0.16, 1.31], [-0.82, 0.59, -1.04], [-0.51, 2.14, 1.59], [-2.01, 1.97, 0.66], [-0.9, 3.31, -1.17], [0.04, 4.04, 0.12], [1.11, 2.04, -1.73], [1.66, 2.13, -0.04], [-1.37, -0.55, 1.82], [-1.73, -2.89, 1.21]]}

O=C(/C=C/C(F)(F)F)Cc1ccccc1

Energy above the relaxed shape: 9.49 eV

{"atoms": ["O", "C", "C", "C", "C", "F", "F", "F", "C", "C", "C", "C", "C", "C", "C", "H", "H", "H", "H", "H", "H", "H", "H", "H"],
 "forces": [[1.7, 2.42, -1.57], [-6.36, -8.01, 5.03], [-4.86, 7.34, 1.87], [8.5, -3.72, -3.17], [2.92, -1.73, 3.24], [-1.9, 2.39, -0.24], [-1.22, -0.2, -3.41], [-0.14, 0.04, 0.2], [4.91, 2.25, 1.73], [-2.78, -4.63, -6.47], [4.95, 1.2, -2.96], [6.91, 4.01, 6.57], [-4.08, -3.38, 16.57], [2.15, 3.22, -11.1], [-1.11, 1.04, 7.86], [2.19, 1.21, -0.88], [-3.95, -1.38, 1.44], [-0.84, 2.05, -0.23], [-1.49, -0.91, -0.72], [-0.22, 0.31, 1.27], [-6.05, -1.7, -5.21], [4.02, 1.28, -9.1], [-2.2, -2.1, 2.17], [-1.05, -1.0, -2.87]],
 "positions": [[-1.79, -1.08, 2.02], [-0.72, -0.56, 1.45], [-0.54, 0.77, 1.39], [-1.59, 1.82, 1.85], [-1.38, 3.25, 1.58], [-2.27, 3.56, 0.72], [-1.31, 3.84, 2.95], [-0.2, 3.58, 1.06], [0.21, -1.67, 1.16], [0.64, -1.18, -0.15], [-0.39, -1.64, -1.2], [0.01, -1.62, -2.73], [1.22, -0.99, -3.23], [2.24, -0.79, -1.87], [1.96, -0.87, -0.63], [0.3, 1.13, 0.93], [-2.5, 1.51, 2.09], [0.09, -2.79, 1.31], [1.14, -1.35, 1.83], [-1.31, -2.19, -1.16], [-0.63, -1.72, -3.4], [1.64, -0.87, -4.02], [3.21, -0.17, -2.39], [2.64, -0.51, 0.33]]}